Electron affinities of radicals, computed (gas phase, 298.15 K, from a machine-learned potential, ±1.9 kJ/mol)

radical: anion, electron affinity (kJ/mol)
[CH2]C(=O)CCC(=S)CC: [CH2-]C(=O)CCC(=S)CC, 207
CCC(=S)C[CH]C(C)=O: CCC(=S)C[CH-]C(C)=O, 228
CC(C)CC([NH])=S: CC(C)CC([NH-])=S, 271
CC(C)CC([O])=S: CC(C)CC([O-])=S, 279
CCC(=S)[CH]C#N: CCC(=S)[CH-]C#N, 293
CCC(=S)[CH]C(N)=O: CCC(=S)[CH-]C(N)=O, 294
CCC(=S)CC([NH])=O: CCC(=S)CC([NH-])=O, 305